## Calculated conformers (gas phase, atoms numbered as in the SMILES, hydrogens last, machine-learned potential, ±0.1 kcal/mol)

### O=C(O)[C@@H]1C[C@H](C(F)(F)F)OC1=O

conformer  shape                                                                                    energy above the lowest (kcal/mol)
1          O1-C2-O3-H14 170°; O1-C2-C4-C5 -27°; C5-C6-C7-F8 -58°; hydrogen bond O3-H···O13 1.86 Å   0.00
2          O1-C2-O3-H14 173°; O1-C2-C4-C5 -22°; C5-C6-C7-F8 -176°; hydrogen bond O3-H···O13 1.94 Å  0.29
3          O1-C2-O3-H14 -3°; O1-C2-C4-C5 -127°; C5-C6-C7-F8 -58°                                    1.36
4          O1-C2-O3-H14 1°; O1-C2-C4-C5 -27°; C5-C6-C7-F8 -58°                                      1.55

### O=C(O)[C@@H]1C[C@@H](Cc2ccccc2)OC1=O

conformer  shape                                                                                                     energy above the lowest (kcal/mol)
1          O1-C2-O3-H17 3°; O1-C2-C4-C5 26°; C5-C6-C7-C8 52°; C6-C7-C8-C9 79°                                        0.00
2          O1-C2-O3-H17 171°; O1-C2-C4-C5 -28°; C5-C6-C7-C8 -70°; C6-C7-C8-C9 103°; hydrogen bond O3-H···O16 1.83 Å  0.34
3          O1-C2-O3-H17 -2°; O1-C2-C4-C5 -124°; C5-C6-C7-C8 52°; C6-C7-C8-C9 79°                                     1.00
4          O1-C2-O3-H17 170°; O1-C2-C4-C5 -27°; C5-C6-C7-C8 177°; C6-C7-C8-C9 -89°; hydrogen bond O3-H···O16 1.83 Å  1.11
5          O1-C2-O3-H17 172°; O1-C2-C4-C5 -18°; C5-C6-C7-C8 -64°; C6-C7-C8-C9 -74°; hydrogen bond O3-H···O16 1.97 Å  1.29

### O=C(O)[C@@H]1C[C@H](O)OC1=O

conformer  shape                                                                                                                   energy above the lowest (kcal/mol)
1          O1-C2-O3-H11 2°; O1-C2-C4-C5 32°; C5-C6-O7-H16 -40°; hydrogen bond O7-H···O1 1.93 Å                                     0.00
2          O1-C2-O3-H11 166°; O1-C2-C4-C5 -3°; C5-C6-O7-H16 -26°; hydrogen bond O3-H···O10 2.19 Å; hydrogen bond O7-H···O1 2.13 Å  2.16
3          O1-C2-O3-H11 171°; O1-C2-C4-C5 -28°; C5-C6-O7-H16 173°; hydrogen bond O3-H···O10 1.84 Å                                 2.27
4          O1-C2-O3-H11 170°; O1-C2-C4-C5 -27°; C5-C6-O7-H16 -47°; hydrogen bond O3-H···O10 1.84 Å                                 2.90
5          O1-C2-O3-H11 -1°; O1-C2-C4-C5 119°; C5-C6-O7-H16 -168°                                                                  3.97

### O=C(O)[C@@H]1C[C@@H](S)OC1=O

conformer  shape                                                                                    energy above the lowest (kcal/mol)
1          O1-C2-O3-H11 170°; O1-C2-C4-C5 -27°; C5-C6-S7-H16 174°; hydrogen bond O3-H···O10 1.85 Å  0.00
2          O1-C2-O3-H11 3°; O1-C2-C4-C5 27°; C5-C6-S7-H16 174°                                      0.96
3          O1-C2-O3-H11 170°; O1-C2-C4-C5 -27°; C5-C6-S7-H16 40°; hydrogen bond O3-H···O10 1.84 Å   1.44
4          O1-C2-O3-H11 -3°; O1-C2-C4-C5 -127°; C5-C6-S7-H16 174°                                   1.97
5          O1-C2-O3-H11 171°; O1-C2-C4-C5 -28°; C5-C6-S7-H16 -60°; hydrogen bond O3-H···O10 1.85 Å  2.04

### O=C(O)[C@@H]1C[C@H](S)OC1=O

conformer  shape                                                                                     energy above the lowest (kcal/mol)
1          O1-C2-O3-H11 170°; O1-C2-C4-C5 -28°; C5-C6-S7-H16 169°; hydrogen bond O3-H···O10 1.84 Å   0.00
2          O1-C2-O3-H11 170°; O1-C2-C4-C5 -28°; C5-C6-S7-H16 -45°; hydrogen bond O3-H···O10 1.84 Å   0.31
3          O1-C2-O3-H11 173°; O1-C2-C4-C5 -21°; C5-C6-S7-H16 -176°; hydrogen bond O3-H···O10 1.96 Å  0.66

### O=C(O)[C@@H]1C[C@@H](c2ccccc2)OC1=O

conformer  shape                                                                                   energy above the lowest (kcal/mol)
1          O1-C2-O3-H16 171°; O1-C2-C4-C5 -28°; C5-C6-C7-C8 -68°; hydrogen bond O3-H···O15 1.84 Å  0.00
2          O1-C2-O3-H16 172°; O1-C2-C4-C5 -17°; C5-C6-C7-C8 83°; hydrogen bond O3-H···O15 2.01 Å   1.23
3          O1-C2-O3-H16 -3°; O1-C2-C4-C5 -128°; C5-C6-C7-C8 112°                                   2.10